Heats of reaction, computed (isolated molecules, 298.15 K, ±0.03 eV)

reaction	ΔH (eV)
O=c1cc(S)cc[nH]1 + nitric acid, O[N+](=O)[O-] = O=c1cc(S)cc([N+](=O)[O-])[nH]1 + water, O	-1.147
O=c1cc(S)cc[nH]1 + nitric acid, O[N+](=O)[O-] = O=c1[nH]ccc(S)c1[N+](=O)[O-] + water, O	-0.992